## Electron affinities of radicals, calculated (gas phase, 298.15 K, from a machine-learned potential, ±2 kJ/mol)

radical	anion	electron affinity (kJ/mol)
[CH2]C(=O)NN1CCC(C(C)(C)C)CC1=O	[CH2-]C(=O)NN1CCC(C(C)(C)C)CC1=O	185
CC(=O)[N]N1CCC(C(C)(C)C)CC1=O	CC(=O)[N-]N1CCC(C(C)(C)C)CC1=O	255
CC(=O)NN1CCC(C(C)(C)C)[CH]C1=O	CC(=O)NN1CCC(C(C)(C)C)[CH-]C1=O	190
[NH]C(Cc1ccc(Cl)cc1)C1CO1	[NH-]C(Cc1ccc(Cl)cc1)C1CO1	151
C=Cc1cccc(C([NH])=O)n1	C=Cc1cccc(C([NH-])=O)n1	289
[O]C(=O)c1c[nH]c(C=O)n1	O=Cc1nc(C(=O)[O-])c[nH]1	360
O=CC1=NC(C(=O)O)=C[N]1	O=Cc1nc(C(=O)O)c[n-]1	403
CSCC([O])(O)[Si](C)(C)C	CSCC([O-])(O)[Si](C)(C)C	225